Conformers of CC(=O)N[N@@]1C[C@H]1CCl, computed (gas phase, atoms numbered as in the SMILES, hydrogens last, ±0.004 eV)

conformer: shape | energy above the lowest (eV)
- 1: C1-C2-N4-N5 162°; C2-N4-N5-C6 73°; C6-C7-C8-Cl9 144° | 0.000
- 2: C1-C2-N4-N5 -159°; C2-N4-N5-C6 -145°; C6-C7-C8-Cl9 -79° | 0.056
- 3: C1-C2-N4-N5 22°; C2-N4-N5-C6 174°; C6-C7-C8-Cl9 155° | 0.064
- 4: C1-C2-N4-N5 13°; C2-N4-N5-C6 142°; C6-C7-C8-Cl9 0° | 0.106
- 5: C1-C2-N4-N5 162°; C2-N4-N5-C6 70°; C6-C7-C8-Cl9 -90° | 0.109